Computed conformers (gas phase, atoms numbered as in the SMILES, hydrogens last, from a machine-learned potential, ±0.1 kcal/mol)

**CCO/C(=N/c1nnns1)[C@@H]1CC[C@@H](C#Cn2nnnc2F)S1**

conformer  shape                                                                     relative energy (kcal/mol)
1          C1-C2-O3-C4 -179°; C2-O3-C4-N5 -3°; C4-N5-C6-N7 -61°; O3-C4-C11-C12 -97°  0.00
2          C1-C2-O3-C4 -179°; C2-O3-C4-N5 -3°; C4-N5-C6-N7 -60°; O3-C4-C11-C12 -98°  0.18
3          C1-C2-O3-C4 -178°; C2-O3-C4-N5 -3°; C4-N5-C6-N7 -60°; O3-C4-C11-C12 -97°  0.18
4          C1-C2-O3-C4 180°; C2-O3-C4-N5 2°; C4-N5-C6-N7 48°; O3-C4-C11-C12 70°      1.20
5          C1-C2-O3-C4 81°; C2-O3-C4-N5 4°; C4-N5-C6-N7 47°; O3-C4-C11-C12 75°       1.54

**CCO/C(=N/c1nnns1)[C@@H]1CC[C@H](C#Cn2nnnc2F)S1**

conformer  shape                                                                      relative energy (kcal/mol)
1          C1-C2-O3-C4 -179°; C2-O3-C4-N5 -2°; C4-N5-C6-N7 -69°; O3-C4-C11-C12 -106°  0.00
2          C1-C2-O3-C4 81°; C2-O3-C4-N5 5°; C4-N5-C6-N7 48°; O3-C4-C11-C12 70°        0.81
3          C1-C2-O3-C4 175°; C2-O3-C4-N5 0°; C4-N5-C6-N7 47°; O3-C4-C11-C12 64°       1.01
4          C1-C2-O3-C4 180°; C2-O3-C4-N5 1°; C4-N5-C6-N7 45°; O3-C4-C11-C12 75°       1.50
5          C1-C2-O3-C4 -180°; C2-O3-C4-N5 1°; C4-N5-C6-N7 45°; O3-C4-C11-C12 76°      2.10

**CCO/C(=N\c1nnns1)[C@@H]1CC[C@H](C#Cn2nnnc2F)S1**

conformer  shape                                                                       relative energy (kcal/mol)
1          C1-C2-O3-C4 -155°; C2-O3-C4-N5 -17°; C4-N5-C6-N7 -55°; O3-C4-C11-C12 52°    0.00
2          C1-C2-O3-C4 171°; C2-O3-C4-N5 2°; C4-N5-C6-N7 65°; O3-C4-C11-C12 52°        0.38
3          C1-C2-O3-C4 168°; C2-O3-C4-N5 2°; C4-N5-C6-N7 63°; O3-C4-C11-C12 50°        0.96
4          C1-C2-O3-C4 -178°; C2-O3-C4-N5 -171°; C4-N5-C6-N7 75°; O3-C4-C11-C12 -170°  1.37
5          C1-C2-O3-C4 79°; C2-O3-C4-N5 -163°; C4-N5-C6-N7 70°; O3-C4-C11-C12 -173°    1.70

**CCOC(=O)[C@@](F)(Cl)c1nnsn1**

conformer  shape                                                                     relative energy (kcal/mol)
1          C1-C2-O3-C4 82°; C2-O3-C4-O5 2°; O3-C4-C6-F7 169°; C4-C6-C9-N10 43°       0.00
2          C1-C2-O3-C4 -180°; C2-O3-C4-O5 0°; O3-C4-C6-F7 168°; C4-C6-C9-N10 46°     0.07
3          C1-C2-O3-C4 -179°; C2-O3-C4-O5 1°; O3-C4-C6-F7 -24°; C4-C6-C9-N10 58°     0.34
4          C1-C2-O3-C4 82°; C2-O3-C4-O5 2°; O3-C4-C6-F7 -25°; C4-C6-C9-N10 59°       0.34
5          C1-C2-O3-C4 -180°; C2-O3-C4-O5 -2°; O3-C4-C6-F7 161°; C4-C6-C9-N10 -106°  0.80

18
CCOC(=O)[C@@](F)(Cl)c1nnsn1 conformer 1, 0.00 kcal/mol
C 1.0384 -1.5146 1.7542
C 0.7239 -1.9539 0.3448
O 0.0322 -0.9026 -0.3713
C 0.8086 0.0388 -0.8926
O 2.0022 0.0930 -0.8648
C -0.0628 1.0935 -1.5968
F 0.7178 2.1566 -1.9005
Cl -0.6748 0.3913 -3.0938
C -1.1834 1.5709 -0.7097
N -0.8879 1.8220 0.6015
N -1.9211 2.2719 1.2338
S -3.1962 2.3589 0.1786
N -2.4079 1.8087 -1.1186
H 1.7213 -0.6685 1.7494
H 1.5090 -2.3359 2.2929
H 0.1282 -1.2313 2.2786
H 1.6234 -2.2110 -0.2089
H 0.0291 -2.7876 0.3233

18
CCOC(=O)[C@@](F)(Cl)c1nnsn1 conformer 2, 0.07 kcal/mol
C 1.8120 -1.3210 -1.6998
C 0.4218 -1.5783 -1.1841
O 0.1926 -0.6495 -0.0989
C -1.0014 -0.7474 0.4727
O -1.8783 -1.5049 0.1812
C -1.1124 0.2646 1.6260
F -2.4078 0.3249 2.0124
Cl -0.1434 -0.3316 2.9726
C -0.6826 1.6447 1.2015
N -1.1646 2.1136 0.0106
N -0.7579 3.3192 -0.2136
S 0.1963 3.8046 1.0517
N 0.0858 2.4401 1.9082
H 2.5511 -1.4956 -0.9211
H 1.9080 -0.2954 -2.0497
H 2.0199 -1.9909 -2.5321
H -0.3410 -1.4087 -1.9412
H 0.3019 -2.5882 -0.7964

18
CCOC(=O)[C@@](F)(Cl)c1nnsn1 conformer 3, 0.34 kcal/mol
C -2.7113 0.8685 1.7704
C -1.9841 -0.1580 0.9445
O -0.6207 0.3066 0.7985
C 0.1545 -0.4791 0.0760
O -0.1569 -1.5052 -0.4631
C 1.5956 0.0511 0.0193
F 1.6309 1.3897 0.2381
Cl 2.4968 -0.7574 1.3003
C 2.1890 -0.2212 -1.3384
N 1.5281 0.2937 -2.4194
N 2.1465 0.0137 -3.5177
S 3.5026 -0.8701 -3.1577
N 3.2956 -0.8902 -1.5556
H -2.7122 1.8343 1.2704
H -2.2418 0.9807 2.7450
H -3.7425 0.5521 1.9163
H -2.4116 -0.2735 -0.0493
H -1.9586 -1.1356 1.4221

18
CCOC(=O)[C@@](F)(Cl)c1nnsn1 conformer 4, 0.34 kcal/mol
C -2.6862 0.4879 -1.3872
C -1.2752 0.3891 -1.9132
O -0.3285 0.8633 -0.9239
C -0.0042 -0.0128 0.0075
O -0.3806 -1.1490 0.1030
C 0.9310 0.6076 1.0568
F 1.6298 1.6463 0.5353
Cl -0.0906 1.2081 2.3625
C 1.9116 -0.4260 1.5458
N 2.7227 -1.0055 0.6094
N 3.5268 -1.8555 1.1550
S 3.2361 -1.8962 2.7870
N 2.0538 -0.7953 2.7960
H -2.9163 1.5115 -1.1000
H -2.8227 -0.1645 -0.5280
H -3.3837 0.1814 -2.1654
H -1.0124 -0.6326 -2.1764
H -1.1114 1.0423 -2.7642

**CCOC(=O)[C@@]1(Cl)CCC[C@@H]1C(C)=O**

conformer  shape                                                                         relative energy (kcal/mol)
1          C1-C2-O3-C4 179°; C2-O3-C4-O5 -3°; O3-C4-C6-Cl7 -75°; C10-C11-C12-C13 143°    0.00
2          C1-C2-O3-C4 -81°; C2-O3-C4-O5 -5°; O3-C4-C6-Cl7 -76°; C10-C11-C12-C13 143°    0.03
3          C1-C2-O3-C4 -179°; C2-O3-C4-O5 -1°; O3-C4-C6-Cl7 173°; C10-C11-C12-C13 -174°  0.13
4          C1-C2-O3-C4 -81°; C2-O3-C4-O5 -6°; O3-C4-C6-Cl7 -12°; C10-C11-C12-C13 33°     0.14
5          C1-C2-O3-C4 180°; C2-O3-C4-O5 -5°; O3-C4-C6-Cl7 -12°; C10-C11-C12-C13 35°     0.30

**CCOC(=O)[C@@]1(Cl)CCC[C@H]1C(C)=O**

conformer  shape                                                                       relative energy (kcal/mol)
1          C1-C2-O3-C4 -82°; C2-O3-C4-O5 -3°; O3-C4-C6-Cl7 81°; C10-C11-C12-C13 -85°   0.00
2          C1-C2-O3-C4 -82°; C2-O3-C4-O5 -3°; O3-C4-C6-Cl7 -86°; C10-C11-C12-C13 -96°  0.10
3          C1-C2-O3-C4 -176°; C2-O3-C4-O5 -2°; O3-C4-C6-Cl7 82°; C10-C11-C12-C13 -84°  0.14
4          C1-C2-O3-C4 83°; C2-O3-C4-O5 1°; O3-C4-C6-Cl7 82°; C10-C11-C12-C13 -84°     0.30